**Vibrations, computed (gas phase, harmonic)**

c1cc2[nH]cnc2cn1, C6H5N3

Frequencies (harmonic, cm-1): 219, 249, 412, 416, 467, 559, 613, 637, 656, 788, 806, 816, 880, 897, 942, 949, 980, 1046, 1094, 1195, 1207, 1273, 1304, 1316, 1363, 1426, 1475, 1500, 1536, 1624, 1666, 3181, 3186, 3208, 3254, 3679
Zero-point energy: 280.1 kJ/mol
Entropy at 298.15 K (vibrations below 60 cm^-1 counted as 60): 326.0 J/(mol K)
Rotational constants (GHz): 4.102, 1.698, 1.201

NC(=O)N1CCC(C(=O)O)CC1, C7H12N2O3

Frequencies (harmonic, cm-1): 36, 54, 92, 105, 127, 277, 311, 352, 383, 409, 437, 452, 479, 536, 562, 576, 600, 619, 667, 737, 754, 790, 821, 845, 891, 917, 991, 1017, 1046, 1064, 1108, 1119, 1154, 1160, 1195, 1221, 1269, 1286, 1317, 1328, 1344, 1366, 1385, 1392, 1407, 1429, 1468, 1479, 1486, 1497, 1519, 1633, 1751, 1805, 3037, 3045, 3053, 3064, 3077, 3107, 3118, 3142, 3152, 3581, 3694, 3770
Zero-point energy: 531.8 kJ/mol
Entropy at 298.15 K (vibrations below 60 cm^-1 counted as 60): 436.3 J/(mol K)
Rotational constants (GHz): 2.146, 0.588, 0.520

C=C[C@H](C#N)S/C=C/c1ccc(Cl)cc1, C12H10ClNS

Frequencies (harmonic, cm-1): 19, 31, 40, 50, 92, 105, 145, 161, 186, 231, 242, 286, 312, 370, 401, 411, 415, 465, 502, 519, 580, 637, 642, 686, 717, 771, 815, 835, 838, 860, 880, 915, 957, 961, 981, 983, 983, 1008, 1033, 1117, 1121, 1125, 1199, 1201, 1225, 1270, 1312, 1315, 1321, 1334, 1344, 1433, 1452, 1530, 1609, 1642, 1654, 1687, 2290, 3075, 3154, 3156, 3161, 3180, 3183, 3192, 3212, 3213, 3251
Zero-point energy: 484.6 kJ/mol
Entropy at 298.15 K (vibrations below 60 cm^-1 counted as 60): 522.5 J/(mol K)
Rotational constants (GHz): 1.107, 0.176, 0.169

CS[C@H]1CCO[C@H](NC(=O)Nc2ncc3cocc3n2)C1, C13H16N4O3S

Frequencies (harmonic, cm-1): 16, 27, 31, 57, 65, 76, 101, 135, 171, 174, 189, 206, 218, 246, 282, 302, 330, 364, 375, 402, 437, 440, 452, 521, 547, 576, 615, 623, 640, 663, 677, 688, 713, 733, 741, 772, 773, 777, 803, 808, 852, 867, 892, 913, 919, 930, 974, 978, 982, 991, 1023, 1032, 1062, 1067, 1090, 1119, 1160, 1169, 1189, 1213, 1229, 1249, 1258, 1277, 1286, 1291, 1300, 1322, 1327, 1354, 1359, 1381, 1384, 1396, 1398, 1425, 1433, 1474, 1478, 1488, 1491, 1494, 1515, 1532, 1589, 1602, 1614, 1686, 1788, 2999, 3006, 3041, 3041, 3057, 3095, 3111, 3115, 3128, 3134, 3145, 3165, 3286, 3298, 3476, 3636
Zero-point energy: 773.6 kJ/mol
Entropy at 298.15 K (vibrations below 60 cm^-1 counted as 60): 590.2 J/(mol K)
Rotational constants (GHz): 0.363, 0.199, 0.145